## Computed bond strengths of C#CC1CCC(C(F)(F)F)C1 (isolated molecules, 298.15 K, ±2 kJ/mol)

bond  radicals formed                               bond dissociation enthalpy (kJ/mol)
C-H   [C]#CC1CCC(C(F)(F)F)C1 + hydrogen atom, [H]   557.2
C-F   C#CC1CCC([C](F)F)C1 + fluorine atom, [F]      535.9
C-C   [C]#C + FC(F)(F)C1C[CH]CC1                    511.3
C-H   C#CC1[CH]C(C(F)(F)F)CC1 + hydrogen atom, [H]  416.6
C-H   C#CC1[CH]CC(C(F)(F)F)C1 + hydrogen atom, [H]  413.0
C-C   C#CC1C[CH]CC1 + F[C](F)F                      412.8
C-H   C#CC1CC[C](C(F)(F)F)C1 + hydrogen atom, [H]   411.5
C-H   C#CC1C[CH]C(C(F)(F)F)C1 + hydrogen atom, [H]  410.2
C-H   C#C[C]1CCC(C(F)(F)F)C1 + hydrogen atom, [H]   358.8